# Geometry, calculated (gas phase, Å, at the energy minimum)

## [SiH3]Cc1cccc(-c2ccncc2)c1, C12H13NSi

27
[SiH3]Cc1cccc(-c2ccncc2)c1
H -3.945 0.470 0.520
H 1.827 1.115 1.156
C -0.605 0.366 0.015
H 0.803 -2.295 -1.537
C -1.909 -0.102 0.168
C 3.793 0.382 -1.995
H 4.389 0.194 -2.879
C -2.944 0.739 0.860
H 2.100 -0.718 -2.714
C 0.380 -0.406 -0.603
H -1.498 -3.149 -1.271
H -3.223 -1.762 -0.183
C -1.246 -2.160 -0.915
C -2.217 -1.380 -0.298
H -0.357 1.362 0.360
C 1.752 0.119 -0.757
H -3.084 -0.902 3.062
C 2.349 0.898 0.235
Si -2.856 0.517 2.724
C 0.047 -1.678 -1.072
N 4.369 1.129 -1.050
H 4.117 1.971 0.807
H -3.877 1.347 3.396
H -2.797 1.795 0.628
C 3.640 1.371 0.043
C 2.510 -0.139 -1.898
H -1.517 0.916 3.200

Rotational constants (GHz): 1.254, 0.315, 0.263

## [SiH3]Cc1cccc(C2CC2)c1, C10H14Si

25
[SiH3]Cc1cccc(C2CC2)c1
H -2.603 0.985 3.207
H 1.178 -2.396 -1.897
H 2.351 1.975 -1.238
Si 3.050 0.709 -1.536
C -2.197 0.538 1.067
C 2.500 -0.613 -0.321
H -2.761 2.673 1.344
C -1.828 0.992 2.457
H -1.263 -2.721 -2.088
H 2.776 -0.293 0.686
C 0.503 -1.800 -1.297
C -1.922 1.994 1.349
H 3.051 -1.532 -0.529
C -1.250 -0.264 0.254
H 0.539 0.647 1.031
C -0.870 -1.981 -1.404
C -1.741 -1.219 -0.635
H 4.508 0.930 -1.436
H -0.845 0.721 2.812
H -2.810 -1.367 -0.720
H 2.720 0.290 -2.913
C 0.133 -0.091 0.348
H -3.235 0.275 0.919
H -1.003 2.399 0.952
C 1.019 -0.851 -0.413

Rotational constants (GHz): 1.456, 0.594, 0.465

## [SiH3]Cc1cccc(CCl)c1, C8H11ClSi

21
[SiH3]Cc1cccc(CCl)c1
C 0.602 -0.946 -2.842
C -0.152 0.626 0.525
H 1.646 -1.157 -2.631
C 0.519 0.194 -0.618
C -1.507 0.317 0.655
H -2.044 0.642 1.537
C -0.138 -0.522 -1.616
C -1.490 -0.818 -1.470
H -2.007 -1.368 -2.245
Si 1.301 0.169 2.868
H -3.222 -0.625 -0.220
H -0.095 2.051 2.125
H 2.016 0.902 3.933
Cl 0.601 0.358 -4.082
C 0.579 1.363 1.611
H 0.142 -1.809 -3.311
H 1.571 0.427 -0.740
H 0.214 -0.625 3.473
H 1.389 1.961 1.190
C -2.171 -0.398 -0.334
H 2.244 -0.743 2.191

Rotational constants (GHz): 1.805, 0.468, 0.407

## c1cc(CC2CCC2)cc(C2CCC2)c1, C15H20

35
c1cc(CC2CCC2)cc(C2CCC2)c1
H -2.541 -0.269 -2.396
C -0.642 1.814 0.273
H 2.349 -4.047 -0.999
H 1.943 2.051 3.749
H 1.866 1.338 1.349
C -0.580 0.418 0.271
C 1.344 -2.053 -1.365
H 1.534 -1.215 -0.696
H 0.428 -4.303 -2.552
H -0.861 2.872 3.350
H -0.580 -4.462 -1.101
C 1.443 -3.484 -0.789
H -2.675 2.197 -2.419
C -2.007 0.311 -1.653
H -0.000 -0.092 1.032
H -0.446 -2.004 -2.724
C -0.107 2.302 2.813
H 1.509 3.702 3.270
C -2.083 1.696 -1.666
C 1.381 2.647 3.033
H 2.300 3.020 0.985
H -0.818 -2.194 0.297
C 0.091 2.612 1.307
C -1.250 -0.347 -0.680
H 1.963 -1.938 -2.254
C 1.608 2.382 1.530
H -2.103 -2.295 -0.898
C -1.402 2.444 -0.709
C -1.129 -1.845 -0.692
H -1.466 3.524 -0.721
C -0.132 -2.340 -1.736
H -0.086 3.675 1.136
H 1.262 -3.504 0.285
C 0.176 -3.851 -1.594
H -0.290 1.238 2.962

Rotational constants (GHz): 0.909, 0.350, 0.276

## c1cc(Cc2ccco2)cc(-c2ccncc2)c1, C16H13NO

31
c1cc(Cc2ccco2)cc(-c2ccncc2)c1
C 2.031 -0.455 1.428
C 1.207 -0.316 2.540
C 2.112 -1.381 -1.804
H 0.046 0.984 -0.896
C -2.587 1.189 -0.101
C 2.487 -0.163 -1.032
H -4.450 1.654 -1.057
C -2.321 2.220 2.024
H 0.508 -2.435 -0.792
H 0.776 -4.159 -2.918
C 1.336 -3.262 -2.725
C 1.617 0.009 0.183
H -0.683 0.375 3.280
C -1.799 1.391 1.032
H -1.753 2.437 2.919
H 3.535 -0.233 -0.734
H 1.533 -0.683 3.503
C 2.326 -2.755 -3.495
H -2.252 0.541 -0.899
C -3.573 2.793 1.843
H -3.986 3.443 2.604
H 2.783 -3.068 -4.415
N -4.331 2.603 0.761
C -0.038 0.286 2.417
C -0.474 0.754 1.174
C 1.194 -2.362 -1.617
C 0.365 0.608 0.068
C -3.827 1.808 -0.187
H 2.999 -0.928 1.527
H 2.403 0.711 -1.682
O 2.815 -1.605 -2.950

Rotational constants (GHz): 0.840, 0.211, 0.180

## c1ccc(-c2cccc(CC3CC3)c2)cc1, C16H16

32
c1ccc(-c2cccc(CC3CC3)c2)cc1
C -2.490 2.256 -0.394
H -3.742 0.545 -0.100
C 2.408 -2.505 0.573
H -0.222 -0.077 -1.046
C -1.478 2.862 -1.321
H -2.629 0.415 -1.454
C 3.727 -0.720 -1.095
C 2.475 -0.401 -0.583
C 0.105 -1.276 2.100
H -2.560 2.705 0.588
H -3.061 -0.068 2.148
C -1.156 -0.957 2.583
C -0.479 -0.305 -0.019
C 1.797 -1.290 0.255
H 0.827 -1.761 2.743
H -3.413 2.587 -2.378
C 0.459 -0.952 0.787
C -2.722 0.764 -0.422
H -0.882 3.687 -0.963
C -2.949 3.098 -1.547
H 4.114 -3.775 0.309
H -3.342 4.082 -1.341
C -2.078 -0.310 1.766
H 2.025 0.555 -0.818
H 1.887 -3.213 1.203
H -1.422 -1.208 3.601
H 4.238 -0.017 -1.738
H -0.970 2.199 -2.006
C 3.660 -2.826 0.061
C 4.324 -1.934 -0.775
H 5.296 -2.185 -1.174
C -1.747 0.024 0.455

Rotational constants (GHz): 0.963, 0.292, 0.233